# Reaction enthalpies from bond strengths, computed (gas phase, 298.15 K, bond dissociation enthalpies in kJ/mol, ±2 kJ/mol)

NC(=O)C=CC=Nc1ccccc1 + Br -> Brc1ccccc1 + N=CC=CC(N)=O: ΔH 28.0 kJ/mol
  broken: C-N in NC(=O)C=CC=Nc1ccccc1 388.3, Br-H in Br 364.7
  formed: C-Br in Brc1ccccc1 343.3, N-H in N=CC=CC(N)=O 381.7

C=CCCCC(C)(C)C + S -> C=CCCS + CC(C)(C)C: ΔH 8.6 kJ/mol
  broken: C-C in C=CCCCC(C)(C)C 372.4, S-H in S 380.5
  formed: C-S in C=CCCS 315.4, C-H in CC(C)(C)C 428.9